**Bird cut from silicon carbide, C13H28Si10, heated, 1.5 ps at each temperature, computed**

temperature (K)  bonds left from before heating  pieces  outcome
300              100%                            1       holds its shape
700              100%                            1       holds its shape
1100             100%                            1       holds its shape
1600             100%                            1       holds its shape
2200             100%                            1       holds its shape

**Car cut from silver chloride, Ag29Cl29**

Root-mean-square spreads of the atoms along three axes (Å): as cut 4.5 × 4.0 × 2.8, relaxed 3.5 × 2.9 × 2.7

Energy released: 16.4 eV, ±2%

**Dumbbell cut from silver chloride, Ag20Cl20**

Root-mean-square spreads of the atoms along three axes (Å): as cut 7.6 × 1.9 × 1.6, relaxed 5.0 × 2.1 × 1.6

Energy released: 14.4 eV, ±2%

**Fish cut from zinc sulfide, Zn12S12, heated, 1.5 ps at each temperature**

| temperature (K) | bonds left from before heating | pieces | outcome |
| --- | --- | --- | --- |
| 300 | 94% | 2 | loses a piece |
| 700 | 88% | 2 | loses a piece |
| 1100 | 91% | 2 | loses a piece |
| 1600 | 91% | 2 | loses a piece |
| 2200 | 76% | 2 | loses a piece |

Pieces at the end of 300 K: Zn11S12 and Zn

**House cut from silicon, H32Si35, heated, 1.5 ps at each temperature**

temperature (K)  bonds left from before heating  pieces  outcome
300              100%                            1       holds its shape
700              100%                            1       holds its shape
1100             100%                            1       holds its shape
1600             100%                            1       holds its shape
2200             100%                            1       holds its shape

**Letter cut from table salt, Na10Cl10, heated, 1.5 ps at each temperature**

temperature (K)	bonds left from before heating	pieces	outcome
300	97%	1	bends but holds
700	97%	1	bends but holds
1100	77%	1	rearranges
1600	46%	1	loses its order
2200	49%	1	loses its order